**Bond lengths and angles, computed (gas phase, atoms numbered as in the SMILES, hydrogens last)**

C=C(C)C[C@@H](C)OC(=O)CC#N

| bond | length (Å) |
| --- | --- |
| C1=C2 | 1.335 |
| C2-C3 | 1.499 |
| C2-C4 | 1.504 |
| C4-C5 | 1.525 |
| C5-C6 | 1.510 |
| C5-O7 | 1.450 |
| O7-C8 | 1.330 |
| C8=O9 | 1.202 |
| C8-C10 | 1.520 |
| C10-C11 | 1.460 |
| C11#N12 | 1.155 |

| angle | value (degrees) |
| --- | --- |
| C1-C2-C3 | 122.4 |
| C1-C2-C4 | 120.8 |
| C3-C2-C4 | 116.7 |
| C2-C4-C5 | 113.4 |
| C4-C5-C6 | 112.7 |
| C4-C5-O7 | 107.3 |
| C6-C5-O7 | 106.6 |
| C5-O7-C8 | 117.4 |
| O7-C8-O9 | 126.4 |
| O7-C8-C10 | 110.9 |
| O9-C8-C10 | 122.6 |
| C8-C10-C11 | 113.5 |
| C10-C11-N12 | 179.1 |

C=C(C)C[C@@H](C)OC(=O)CC(F)F

| bond | length (Å) |
| --- | --- |
| C1=C2 | 1.334 |
| C2-C3 | 1.499 |
| C2-C4 | 1.503 |
| C4-C5 | 1.525 |
| C5-C6 | 1.511 |
| C5-O7 | 1.449 |
| O7-C8 | 1.335 |
| C8=O9 | 1.205 |
| C8-C10 | 1.508 |
| C10-C11 | 1.505 |
| C11-F12 | 1.358 |
| C11-F13 | 1.360 |

| angle | value (degrees) |
| --- | --- |
| C1-C2-C3 | 122.4 |
| C1-C2-C4 | 120.8 |
| C3-C2-C4 | 116.7 |
| C2-C4-C5 | 113.8 |
| C4-C5-C6 | 112.3 |
| C4-C5-O7 | 107.9 |
| C6-C5-O7 | 106.6 |
| C5-O7-C8 | 117.3 |
| O7-C8-O9 | 125.4 |
| O7-C8-C10 | 111.0 |
| O9-C8-C10 | 123.5 |
| C8-C10-C11 | 111.0 |
| C10-C11-F12 | 109.8 |
| C10-C11-F13 | 109.3 |